## Geometry of CC(C)N[C@]1(C(F)F)C[C@@H](C(=O)O)S[C@@]1(S)C(=O)O, C10H15F2NO4S2 (computed, gas phase, Å, at the energy minimum)

Rotational constants (GHz): 0.392, 0.298, 0.248

34
C10H15F2NO4S2
H -1.0302 1.5239 -3.6898
H -1.4592 1.2098 -1.2651
C 1.4800 1.3750 1.5652
C -1.1131 -0.4415 1.2767
H -0.3341 1.9043 0.5274
C 0.5084 1.2306 0.3883
O 1.3849 -3.0816 1.9811
H -3.0956 0.2846 -2.9022
C 0.8784 2.0914 2.7503
H 0.3706 -4.1090 0.2212
O 0.4702 -3.1911 -0.0619
H 1.0224 1.4886 -0.5332
H -0.1623 -0.0196 -3.7314
H -0.6859 -1.5099 -1.1251
N -0.3415 -0.5603 -1.0881
F -2.1785 0.3141 0.9082
H 2.3900 1.8919 1.2690
C 0.0281 -0.2231 0.2655
H -0.8563 -0.1956 2.3039
C -0.4275 0.8304 -3.1021
F -1.5303 -1.7370 1.2391
S 1.9270 -0.3005 2.1676
C 1.0461 -2.5432 0.9619
C -1.1928 0.3487 -1.8768
O 1.8271 2.4220 3.6437
S 2.4578 -0.9616 -0.7421
O -0.2907 2.3218 2.9102
H -2.2373 -1.2531 -2.8658
C -2.4754 -0.3612 -2.2820
H 3.5232 -1.1754 0.0436
H 0.4958 1.3307 -2.8135
C 1.2759 -1.0675 0.6665
H 1.3743 2.8232 4.3965
H -3.0494 -0.6597 -1.4067